**Bond strengths, calculated (isolated molecules, 298.15 K, some bonds left out, ±2 kJ/mol)**

SC1NC1c1ccco1

{"bond": "C-S", "radicals_formed": "[SH] + [CH]1NC1c1ccco1", "bond_dissociation_enthalpy_kj_per_mol": 333.8}
{"bond": "C-C", "radicals_formed": "SC1[CH]N1 + [c]1ccco1", "bond_dissociation_enthalpy_kj_per_mol": 491.6}
{"bond": "S-H", "radicals_formed": "[S]C1NC1c1ccco1 + [H]", "bond_dissociation_enthalpy_kj_per_mol": 348.1}
{"bond": "C-H", "radicals_formed": "S[C]1NC1c1ccco1 + [H]", "bond_dissociation_enthalpy_kj_per_mol": 424.3}
{"bond": "N-H", "radicals_formed": "SC1[N]C1c1ccco1 + [H]", "bond_dissociation_enthalpy_kj_per_mol": 405.0}
{"bond": "C-H", "radicals_formed": "SC1N[C]1c1ccco1 + [H]", "bond_dissociation_enthalpy_kj_per_mol": 401.7}
{"bond": "C-H", "radicals_formed": "SC1NC1c1[c]cco1 + [H]", "bond_dissociation_enthalpy_kj_per_mol": 506.2}
{"bond": "C-H", "radicals_formed": "SC1NC1c1c[c]co1 + [H]", "bond_dissociation_enthalpy_kj_per_mol": 501.2}
{"bond": "C-H", "radicals_formed": "SC1NC1c1cc[c]o1 + [H]", "bond_dissociation_enthalpy_kj_per_mol": 501.7}

C#CC1OC1CC=C

{"bond": "C-C", "radicals_formed": "[C]#C + C=CCC1[CH]O1", "bond_dissociation_enthalpy_kj_per_mol": 538.1}
{"bond": "C-C", "radicals_formed": "C#CC1[CH]O1 + [CH2]C=C", "bond_dissociation_enthalpy_kj_per_mol": 343.3}
{"bond": "C-C", "radicals_formed": "C#CC1OC1[CH2] + [CH]=C", "bond_dissociation_enthalpy_kj_per_mol": 411.9}
{"bond": "C-H", "radicals_formed": "[C]#CC1OC1CC=C + [H]", "bond_dissociation_enthalpy_kj_per_mol": 556.5}
{"bond": "C-H", "radicals_formed": "C#C[C]1OC1CC=C + [H]", "bond_dissociation_enthalpy_kj_per_mol": 407.3}
{"bond": "C-H", "radicals_formed": "C#CC1O[C]1CC=C + [H]", "bond_dissociation_enthalpy_kj_per_mol": 430.7}
{"bond": "C-H", "radicals_formed": "C#CC1OC1[CH]C=C + [H]", "bond_dissociation_enthalpy_kj_per_mol": 356.9}
{"bond": "C-H", "radicals_formed": "C#CC1OC1C[C]=C + [H]", "bond_dissociation_enthalpy_kj_per_mol": 454.5}
{"bond": "C-H", "radicals_formed": "[CH]=CCC1OC1C#C + [H]", "bond_dissociation_enthalpy_kj_per_mol": 467.5}

C#CCC1OC1C(C)C

{"bond": "C-C", "radicals_formed": "[C]#C + [CH2]C1OC1C(C)C", "bond_dissociation_enthalpy_kj_per_mol": 512.3}
{"bond": "C-C", "radicals_formed": "C#C[CH2] + CC(C)C1[CH]O1", "bond_dissociation_enthalpy_kj_per_mol": 355.1}
{"bond": "C-C", "radicals_formed": "C#CCC1[CH]O1 + C[CH]C", "bond_dissociation_enthalpy_kj_per_mol": 400.7}
{"bond": "C-H", "radicals_formed": "[C]#CCC1OC1C(C)C + [H]", "bond_dissociation_enthalpy_kj_per_mol": 558.1}
{"bond": "C-H", "radicals_formed": "C#C[CH]C1OC1C(C)C + [H]", "bond_dissociation_enthalpy_kj_per_mol": 366.7}
{"bond": "C-H", "radicals_formed": "C#CC[C]1OC1C(C)C + [H]", "bond_dissociation_enthalpy_kj_per_mol": 433.3}
{"bond": "C-H", "radicals_formed": "C#CCC1O[C]1C(C)C + [H]", "bond_dissociation_enthalpy_kj_per_mol": 430.3}
{"bond": "C-H", "radicals_formed": "C#CCC1OC1[C](C)C + [H]", "bond_dissociation_enthalpy_kj_per_mol": 398.0}
{"bond": "C-H", "radicals_formed": "C#CCC1OC1C([CH2])C + [H]", "bond_dissociation_enthalpy_kj_per_mol": 427.0}

C#CCC1OC1CO

{"bond": "C-C", "radicals_formed": "[C]#C + [CH2]C1OC1CO", "bond_dissociation_enthalpy_kj_per_mol": 510.6}
{"bond": "C-C", "radicals_formed": "C#C[CH2] + OCC1[CH]O1", "bond_dissociation_enthalpy_kj_per_mol": 356.8}
{"bond": "C-C", "radicals_formed": "C#CCC1[CH]O1 + [CH2]O", "bond_dissociation_enthalpy_kj_per_mol": 395.0}
{"bond": "C-O", "radicals_formed": "C#CCC1OC1[CH2] + [OH]", "bond_dissociation_enthalpy_kj_per_mol": 387.9}
{"bond": "C-H", "radicals_formed": "[C]#CCC1OC1CO + [H]", "bond_dissociation_enthalpy_kj_per_mol": 558.8}
{"bond": "C-H", "radicals_formed": "C#C[CH]C1OC1CO + [H]", "bond_dissociation_enthalpy_kj_per_mol": 366.3}
{"bond": "C-H", "radicals_formed": "C#CC[C]1OC1CO + [H]", "bond_dissociation_enthalpy_kj_per_mol": 436.2}
{"bond": "C-H", "radicals_formed": "C#CCC1O[C]1CO + [H]", "bond_dissociation_enthalpy_kj_per_mol": 433.9}
{"bond": "C-H", "radicals_formed": "C#CCC1OC1[CH]O + [H]", "bond_dissociation_enthalpy_kj_per_mol": 386.7}
{"bond": "O-H", "radicals_formed": "C#CCC1OC1C[O] + [H]", "bond_dissociation_enthalpy_kj_per_mol": 450.4}